# Bond strengths (calculated, isolated molecules, 298.15 K, some bonds left out, ±0.019 eV)

## CCCOCC(N)=O

| bond | radicals formed | bond dissociation enthalpy (eV) |
| --- | --- | --- |
| C-O | CCC[O] + [CH2]C(N)=O | 3.608 |
| C-C | [CH2]OCCC + N[C]=O | 3.679 |
| C-O | [CH2]CC + NC(=O)C[O] | 3.734 |
| C-C | ethyl radical ([CH2]C) + [CH2]OCC(N)=O | 3.782 |
| C-H | CCCO[CH]C(N)=O + hydrogen atom ([H]) | 3.859 |
| C-C | methyl radical ([CH3]) + [CH2]COCC(N)=O | 3.930 |
| C-H | CC[CH]OCC(N)=O + hydrogen atom ([H]) | 4.168 |
| C-H | C[CH]COCC(N)=O + hydrogen atom ([H]) | 4.334 |
| C-N | CCCOC[C]=O + amino radical ([NH2]) | 4.374 |
| C-H | [CH2]CCOCC(N)=O + hydrogen atom ([H]) | 4.403 |
| N-H | CCCOCC([NH])=O + hydrogen atom ([H]) | 5.040 |

## CCCOCC1CC1

| bond | radicals formed | bond dissociation enthalpy (eV) |
| --- | --- | --- |
| C-O | CCC[O] + [CH2]C1CC1 | 3.598 |
| C-O | [CH2]CC + [O]CC1CC1 | 3.708 |
| C-C | ethyl radical ([CH2]C) + [CH2]OCC1CC1 | 3.737 |
| C-C | methyl radical ([CH3]) + [CH2]COCC1CC1 | 3.922 |
| C-H | CCCO[CH]C1CC1 + hydrogen atom ([H]) | 4.047 |
| C-H | CC[CH]OCC1CC1 + hydrogen atom ([H]) | 4.132 |
| C-C | [CH2]OCCC + [CH]1CC1 | 4.140 |
| C-H | C[CH]COCC1CC1 + hydrogen atom ([H]) | 4.331 |
| C-H | [CH2]CCOCC1CC1 + hydrogen atom ([H]) | 4.409 |
| C-H | CCCOC[C]1CC1 + hydrogen atom ([H]) | 4.664 |
| C-H | CCCOCC1[CH]C1 + hydrogen atom ([H]) | 4.720 |

## CCCOCCC

| bond | radicals formed | bond dissociation enthalpy (eV) |
| --- | --- | --- |
| C-O | [CH2]CC + CCC[O] | 3.733 |
| C-C | ethyl radical ([CH2]C) + [CH2]OCCC | 3.738 |
| C-C | methyl radical ([CH3]) + [CH2]COCCC | 3.925 |
| C-H | CC[CH]OCCC + hydrogen atom ([H]) | 4.131 |
| C-H | C[CH]COCCC + hydrogen atom ([H]) | 4.330 |
| C-H | [CH2]CCOCCC + hydrogen atom ([H]) | 4.409 |

## CCCOCCCO

| bond | radicals formed | bond dissociation enthalpy (eV) |
| --- | --- | --- |
| C-C | ethyl radical ([CH2]C) + [CH2]OCCCO | 3.781 |
| C-O | [CH2]CC + [O]CCCO | 3.793 |
| C-O | CCC[O] + [CH2]CCO | 3.825 |
| C-C | [CH2]OCCC + [CH2]CO | 3.853 |
| C-C | [CH2]COCCC + [CH2]O | 3.874 |
| C-C | methyl radical ([CH3]) + [CH2]COCCCO | 3.930 |
| C-H | CCCOCC[CH]O + hydrogen atom ([H]) | 4.057 |
| C-H | CCCO[CH]CCO + hydrogen atom ([H]) | 4.146 |
| C-H | CC[CH]OCCCO + hydrogen atom ([H]) | 4.164 |
| C-O | [CH2]CCOCCC + hydroxyl radical ([OH]) | 4.177 |
| C-H | C[CH]COCCCO + hydrogen atom ([H]) | 4.331 |
| C-H | CCCOC[CH]CO + hydrogen atom ([H]) | 4.382 |
| C-H | [CH2]CCOCCCO + hydrogen atom ([H]) | 4.403 |
| O-H | CCCOCCC[O] + hydrogen atom ([H]) | 4.629 |

## CCCOCCO

| bond | radicals formed | bond dissociation enthalpy (eV) |
| --- | --- | --- |
| C-C | [CH2]OCCC + [CH2]O | 3.689 |
| C-C | ethyl radical ([CH2]C) + [CH2]OCCO | 3.758 |
| C-O | [CH2]CC + [O]CCO | 3.763 |
| C-O | CCC[O] + [CH2]CO | 3.794 |
| C-C | methyl radical ([CH3]) + [CH2]COCCO | 3.923 |
| C-H | CCCOC[CH]O + hydrogen atom ([H]) | 4.141 |
| C-H | CC[CH]OCCO + hydrogen atom ([H]) | 4.150 |
| C-H | CCCO[CH]CO + hydrogen atom ([H]) | 4.161 |
| C-O | [CH2]COCCC + hydroxyl radical ([OH]) | 4.174 |
| C-H | C[CH]COCCO + hydrogen atom ([H]) | 4.329 |
| C-H | [CH2]CCOCCO + hydrogen atom ([H]) | 4.404 |
| O-H | CCCOCC[O] + hydrogen atom ([H]) | 4.631 |

## CCCOCCl

| bond | radicals formed | bond dissociation enthalpy (eV) |
| --- | --- | --- |
| C-Cl | [CH2]OCCC + chlorine atom ([Cl]) | 3.621 |
| C-O | CCC[O] + [CH2]Cl | 3.754 |
| C-O | [CH2]CC + [O]CCl | 3.756 |
| C-C | ethyl radical ([CH2]C) + [CH2]OCCl | 3.834 |
| C-C | methyl radical ([CH3]) + [CH2]COCCl | 3.933 |
| C-H | CCCO[CH]Cl + hydrogen atom ([H]) | 4.176 |
| C-H | CC[CH]OCCl + hydrogen atom ([H]) | 4.204 |
| C-H | C[CH]COCCl + hydrogen atom ([H]) | 4.337 |
| C-H | [CH2]CCOCCl + hydrogen atom ([H]) | 4.409 |

## CCCOCF

| bond | radicals formed | bond dissociation enthalpy (eV) |
| --- | --- | --- |
| C-O | [CH2]CC + [O]CF | 3.668 |
| C-C | ethyl radical ([CH2]C) + [CH2]OCF | 3.826 |
| C-C | methyl radical ([CH3]) + [CH2]COCF | 3.927 |
| C-O | CCC[O] + [CH2]F | 4.081 |
| C-H | CC[CH]OCF + hydrogen atom ([H]) | 4.222 |
| C-H | CCCO[CH]F + hydrogen atom ([H]) | 4.291 |
| C-H | [CH2]CCOCF + hydrogen atom ([H]) | 4.409 |
| C-F | [CH2]OCCC + fluorine atom ([F]) | 5.024 |

## CCCOCN

| bond | radicals formed | bond dissociation enthalpy (eV) |
| --- | --- | --- |
| C-O | CCC[O] + [CH2]N | 3.630 |
| C-O | [CH2]CC + NC[O] | 3.708 |
| C-C | ethyl radical ([CH2]C) + [CH2]OCN | 3.720 |
| C-N | [CH2]OCCC + amino radical ([NH2]) | 3.805 |
| C-C | methyl radical ([CH3]) + [CH2]COCN | 3.921 |
| C-H | CC[CH]OCN + hydrogen atom ([H]) | 4.128 |
| C-H | CCCO[CH]N + hydrogen atom ([H]) | 4.132 |
| C-H | C[CH]COCN + hydrogen atom ([H]) | 4.331 |
| C-H | [CH2]CCOCN + hydrogen atom ([H]) | 4.404 |
| N-H | CCCOC[NH] + hydrogen atom ([H]) | 4.436 |